Effects of one substituent, calculated (isolated molecules, 298.15 K, machine-learned potential, ±2 kJ/mol)

**Bond dissociation enthalpy**

| substituent | molecule | product | bond dissociation enthalpy (kJ/mol) |
| --- | --- | --- | --- |
| bromo | C=Cc1cnc(Br)cn1 | C=Cc1[c]nc(Br)cn1 + [H] | 450.3 |
| carboxy | C=Cc1cnc(C(=O)O)cn1 | C=Cc1[c]nc(C(=O)O)cn1 + [H] | 452.9 |
| trifluoromethyl | C=Cc1cnc(C(F)(F)F)cn1 | C=Cc1[c]nc(C(F)(F)F)cn1 + [H] | 448.9 |
| ethyl | C=Cc1cnc(CC)cn1 | C=Cc1[c]nc(CC)cn1 + [H] | 443.9 |
| methylthio | C=Cc1cnc(SC)cn1 | C=Cc1[c]nc(SC)cn1 + [H] | 449.0 |
| dimethylamino | C=Cc1cnc(N(C)C)cn1 | C=Cc1[c]nc(N(C)C)cn1 + [H] | 444.6 |
| hydroxy | C=Cc1cnc(O)cn1 | C=Cc1[c]nc(O)cn1 + [H] | 452.8 |
| acetyl | C=Cc1cnc(C(C)=O)cn1 | C=Cc1[c]nc(C(C)=O)cn1 + [H] | 447.0 |

| substituent | molecule | product | bond dissociation enthalpy (kJ/mol) |
| --- | --- | --- | --- |
| propargyl | C#CCCOS(C)(=O)=O | C#CCCO[S](=O)=O + [CH3] | 327.4 |
| aminomethyl | CS(=O)(=O)OCCN | [CH3] + NCCO[S](=O)=O | 322.9 |
| dihydroxyboryl | CS(=O)(=O)OCB(O)O | [CH3] + O=[S](=O)OCB(O)O | 328.6 |
| methyl | CCOS(C)(=O)=O | CCO[S](=O)=O + [CH3] | 327.6 |
| mercapto | CS(=O)(=O)OCS | [CH3] + O=[S](=O)OCS | 323.6 |
| methylsulfonyl | CS(=O)(=O)COS(C)(=O)=O | CS(=O)(=O)CO[S](=O)=O + [CH3] | 334.3 |
| tert-butyl | CC(C)(C)COS(C)(=O)=O | CC(C)(C)CO[S](=O)=O + [CH3] | 327.3 |
| cyanomethyl | CS(=O)(=O)OCCC#N | [CH3] + N#CCCO[S](=O)=O | 331.6 |

**Proton affinity**

| substituent | molecule | product | proton affinity (kJ/mol) |
| --- | --- | --- | --- |
| 4-aminophenyl | Nc1ccc(CC(C(=O)O)C(F)(F)F)cc1 | Nc1ccc(CC(C(O)=[OH+])C(F)(F)F)cc1 | 820.5 |
| chloromethyl | O=C(O)C(CCCl)C(F)(F)F | OC(=[OH+])C(CCCl)C(F)(F)F | 777.6 |
| 4-cyanophenyl | N#Cc1ccc(CC(C(=O)O)C(F)(F)F)cc1 | N#Cc1ccc(CC(C(O)=[OH+])C(F)(F)F)cc1 | 764.6 |
| H | CC(C(=O)O)C(F)(F)F | CC(C(O)=[OH+])C(F)(F)F | 775.2 |
| hydroxymethyl | O=C(O)C(CCO)C(F)(F)F | OCCC(C(O)=[OH+])C(F)(F)F | 849.8 |
| 2-thienyl | O=C(O)C(Cc1cccs1)C(F)(F)F | OC(=[OH+])C(Cc1cccs1)C(F)(F)F | 797.4 |